## Bonds broken and formed (computed, gas phase, 298.15 K, bond dissociation enthalpies in kJ/mol, from a machine-learned potential, ±2 kJ/mol)

CC(C)(N)CC(F)(F)F + ClCl -> CC(N)(Cl)CC(F)(F)F + CCl: ΔH -99.8 kJ/mol
  broken: C-C in CC(C)(N)CC(F)(F)F 338.0, Cl-Cl in ClCl 242.0
  formed: C-Cl in CC(N)(Cl)CC(F)(F)F 330.1, C-Cl in CCl 349.7

CC(C)(N)CC(N)=O + BrBr -> CC(C)(N)Br + NC(=O)CBr: ΔH -35.3 kJ/mol
  broken: C-C in CC(C)(N)CC(N)=O 339.6, Br-Br in BrBr 192.5
  formed: C-Br in CC(C)(N)Br 290.2, C-Br in NC(=O)CBr 277.2